**Bond strengths, calculated (isolated molecules, 298.15 K, ±0.019 eV)**

O=CC(=O)C(F)(F)F

bond: radicals formed, bond dissociation enthalpy (eV)
C-C: [CH]=O + O=[C]C(F)(F)F, 3.101
C-C: O=[C]C=O + F[C](F)F, 3.413
C-F: O=CC(=O)[C](F)F + [F], 4.926
C-H: O=[C]C(=O)C(F)(F)F + [H], 3.678

O=CC(=O)C1CC1

C-C: [CH]=O + O=[C]C1CC1, 3.184
C-C: O=[C]C=O + [CH]1CC1, 4.149
C-H: O=[C]C(=O)C1CC1 + [H], 3.844
C-H: O=CC(=O)[C]1CC1 + [H], 4.544
C-H: O=CC(=O)C1[CH]C1 + [H], 4.756

O=CC(=O)C1CO1

C-C: [CH]=O + O=[C]C1CO1, 3.106
C-C: O=[C]C=O + [CH]1CO1, 3.710
C-H: O=[C]C(=O)C1CO1 + [H], 3.747
C-H: O=CC(=O)[C]1CO1 + [H], 4.059
C-H: O=CC(=O)C1[CH]O1 + [H], 4.500

O=CC(=O)Cl

C-C: [CH]=O + O=[C]Cl, 3.069
C-Cl: O=[C]C=O + [Cl], 3.440
C-H: O=[C]C(=O)Cl + [H], 3.868